# Reaction thermochemistry (computed, isolated molecules, 298.15 K, machine-learned potential, ±0.6 kcal/mol)

{"reaction": "CN=NCS(C)=O + chlorine, ClCl ⇌ CN=NCS(=O)CCl + hydrogen chloride, Cl", "type": "chlorination of a saturated carbon", "delta_h_kcal_per_mol": -23.8, "delta_g_kcal_per_mol": -23.0}